Calculated positions (Å), relaxed positions (Å), forces (meV/Å, ±9) and work on the way back, half of force times distance (meV), a distorted molecule. Atoms in the order of the SMILES, hydrogens last

CC(=O)C/C=N/Cc1ccccc1

26
positions, relaxed positions, forces, work
C 1.490 -1.605 -2.043 1.490 -1.605 -2.043 -15 -28 6 0
C 2.089 -2.294 -0.847 2.089 -2.294 -0.847 86 128 29 0
O 1.980 -3.482 -0.648 1.980 -3.482 -0.648 -36 -100 -1 0
C 2.813 -1.394 0.146 2.813 -1.394 0.146 221 -386 -114 0
C 1.780 -0.787 1.048 1.780 -0.787 1.048 2460 -7921 1348 0
N 1.408 0.307 0.891 1.374 0.403 0.877 -3756 9516 -836 526
C 0.293 0.861 1.742 0.293 0.861 1.742 616 -762 -360 0
C -0.942 1.099 0.914 -0.942 1.099 0.914 211 -78 -71 0
C -1.950 0.140 0.859 -1.950 0.140 0.859 -32 7 -13 0
C -3.076 0.343 0.066 -3.076 0.343 0.066 23 -39 42 0
C -3.199 1.506 -0.683 -3.199 1.506 -0.683 -15 22 -21 0
C -2.192 2.466 -0.638 -2.192 2.466 -0.638 -10 23 -13 0
C -1.071 2.262 0.155 -1.071 2.262 0.155 30 -4 19 0
H 0.962 -0.705 -1.729 0.962 -0.705 -1.729 -3 12 -1 0
H 2.295 -1.292 -2.710 2.295 -1.292 -2.710 2 4 8 0
H 0.823 -2.281 -2.568 0.823 -2.281 -2.568 2 1 -6 0
H 3.336 -0.593 -0.372 3.336 -0.593 -0.372 -21 9 20 0
H 3.507 -2.008 0.716 3.507 -2.008 0.716 16 -12 -21 0
H 1.354 -1.440 1.819 1.354 -1.440 1.819 66 -341 110 0
H 0.074 0.136 2.536 0.074 0.136 2.536 -57 55 42 0
H 0.612 1.794 2.206 0.612 1.794 2.206 214 -100 -164 0
H -1.856 -0.767 1.442 -1.856 -0.767 1.442 0 0 -3 0
H -3.855 -0.407 0.037 -3.855 -0.407 0.037 2 5 -3 0
H -4.074 1.666 -1.296 -4.074 1.666 -1.296 12 0 2 0
H -2.283 3.373 -1.219 -2.283 3.373 -1.219 -2 -10 3 0
H -0.284 3.005 0.187 -0.284 3.005 0.187 -11 -1 -2 0

Sum of the work: 526 meV. Energy above the relaxed shape: 473 meV